## Computed enthalpies of isomers (isolated molecules, 298.15 K)

### C6H10O5S (±0.9 kJ/mol)

isomer,relative enthalpy (kJ/mol)
COCOC(=O)/C=C\S(C)(=O)=O,11.1
COCOC(=O)/C=C/S(C)(=O)=O,0.0

### C14H14FN3O2 (±1.3 kJ/mol)

isomer,relative enthalpy (kJ/mol)
O=C(O[C@H]1CNCC[C@H]1F)c1ccc2ncccc2n1,3.9
O=C(O[C@H]1CNCC[C@@H]1F)c1ccc2ncccc2n1,0.0

### C14H15NO2 (±3 kJ/mol)

isomer,relative enthalpy (kJ/mol)
C=C[C@H](COC)O/C=C\c1ccc(C#N)cc1,211.7
CN(Cc1ccccc1)C(=O)Cc1ccco1,44.6
CN(Cc1ccco1)C(=O)Cc1ccccc1,44.1
C=CCC(=O)O[C@H](C)Cc1ccc(C#N)cc1,28.3
O=C(CCc1ccccc1)NCc1ccco1,9.1
Cc1ccc(CC(=O)NCc2ccco2)cc1,6.7
O=C(Cc1ccco1)NCCc1ccccc1,3.5
CC(C)/C(O)=C/C(=O)Cc1ccc(C#N)cc1,0.0

### C4H7NO3S (±0.8 kJ/mol)

isomer,relative enthalpy (kJ/mol)
O=[N+]([O-])[C@H]1C[C@@H](S)CO1,1.3
O=[N+]([O-])[C@H]1C[C@H](S)CO1,0.0

### C13H11F2N3O2S2 (±4 kJ/mol)

isomer,relative enthalpy (kJ/mol)
CSc1cccc(C#CCS(=O)(=O)c2[nH]ncc2C(F)F)n1,125.4
O=C(Oc1ccnnc1)[C@H]1CC[C@H](C(F)F)c2cnsc2S1,0.0

### C16H27NO2S2 (±1.3 kJ/mol)

isomer,relative enthalpy (kJ/mol)
CSCC[C@H]1C[C@@H](C(=O)N[C@H]2CC[C@H]3SCC[C@@H]3C2)CO1,13.4
CSCC[C@H]1C[C@H](C(=O)N[C@H]2CC[C@H]3SCC[C@H]3C2)CO1,7.2
CSCC[C@H]1C[C@H](C(=O)N[C@@H]2CC[C@H]3SCC[C@H]3C2)CO1,3.5
CSCC[C@H]1C[C@H](C(=O)N[C@@H]2CC[C@@H]3SCC[C@H]3C2)CO1,0.0